Proton affinities (calculated, isolated molecules, 298.15 K, machine-learned potential, ±2 kJ/mol)

O=C(O)C1CCN(S)C1:

ion formed	atom	proton affinity (kJ/mol)
O=C(O)C1CC[NH+](S)C1	N	918
O=C(O)C1CCN([SH2+])C1	S	831

CSCCCN(C)C:

ion formed	atom	proton affinity (kJ/mol)
CSCCC[NH+](C)C	N	990

C=CCC(=NO)C(=O)O:

ion formed	atom	proton affinity (kJ/mol)
C=CCC(=[NH+]O)C(=O)O	N	858
C=CCC(=NO)C(O)=[OH+]	O	821
C=CCC(=NO)C(=O)[OH2+]	O	736

CSC=C=CS(C)(=O)=O:

ion formed	atom	proton affinity (kJ/mol)
CSC=C=CS(C)(=O)=[OH+]	O	816
C[SH+]C=C=CS(C)(=O)=O	S	809

CC(=O)C(O)CC#N:

ion formed	atom	proton affinity (kJ/mol)
CC(=[OH+])C(O)CC#N	O	799
CC(=O)C(O)CC#[NH+]	N	786

CSC(C)C(=O)O:

ion formed	atom	proton affinity (kJ/mol)
C[SH+]C(C)C(=O)O	S	837
CSC(C)C(O)=[OH+]	O	826

CCC=CC(=O)CC:

ion formed	atom	proton affinity (kJ/mol)
CCC=CC(=[OH+])CC	O	874

CCNC(=O)C(N)Cl:

ion formed	atom	proton affinity (kJ/mol)
CCNC(=[OH+])C(N)Cl	O	900
CCNC(=O)C([NH3+])Cl	N	887

CN(C)c1cc(N)on1:

ion formed	atom	proton affinity (kJ/mol)
CN(C)c1cc(N)o[nH+]1	N	963
C[NH+](C)c1cc(N)on1	N	916
CN(C)c1cc([NH3+])on1	N	826

C=CCC1OCOO1:

ion formed	atom	proton affinity (kJ/mol)
C=CCC1OOC[OH+]1	O	786
C=CCC1OCO[OH+]1	O	772
C=CCC1OC[OH+]O1	O	757

OB(O)N1CCCCC1:

ion formed	atom	proton affinity (kJ/mol)
OB(O)[NH+]1CCCCC1	N	932
OB([OH2+])N1CCCCC1	O	780

O=C(O)CC(O)C=CO:

ion formed	atom	proton affinity (kJ/mol)
O=C(O)CC([OH2+])C=CO	O	861
OC=CC(O)CC(O)=[OH+]	O	854